Computed proton affinities (gas phase, 298.15 K, ±0.5 kcal/mol):

**C=CN1CCOC(OC)C1**

ion formed: atom | proton affinity (kcal/mol)
- C=C[NH+]1CCOC(OC)C1: N | 224.0
- C=CN1CC[OH+]C(OC)C1: O | 198.3

**C=CN1CCOC(S(C)(=O)=O)C1**

- C=C[NH+]1CCOC(S(C)(=O)=O)C1: N | 222.9
- C=CN1CC[OH+]C(S(C)(=O)=O)C1: O | 190.9

**C=CN1CCOC([N+](=O)[O-])C1**

- C=C[NH+]1CCOC([N+](=O)[O-])C1: N | 212.8
- C=CN1CC[OH+]C([N+](=O)[O-])C1: O | 181.4